Calculated forces (hartree/bohr, ±0.00018) and positions (bohr), distorted molecules. Atoms in the order of the SMILES, hydrogens last

## O=[N+]([O-])/C=C\CCl

Energy above the relaxed shape: 0.0666 hartree

O1: force (-0.0899, -0.0810, 0.0017); at (-0.485, 3.915, -0.403)
N2: force (0.0410, 0.0569, -0.0029); at (-2.713, 1.888, -0.358)
O3: force (0.0398, 0.0049, 0.0024); at (-4.960, 2.379, -0.569)
C4: force (0.0057, 0.0204, -0.0015); at (-2.068, -0.753, -0.046)
C5: force (0.0064, -0.0002, 0.0004); at (0.296, -1.577, 0.184)
C6: force (-0.0005, -0.0021, -0.0001); at (2.675, -0.051, 0.169)
Cl7: force (0.0007, -0.0014, 0.0002); at (5.354, -2.071, 0.496)
H8: force (-0.0013, 0.0011, -0.0002); at (-3.714, -1.948, -0.024)
H9: force (0.0000, -0.0001, 0.0000); at (0.515, -3.598, 0.408)
H10: force (-0.0010, 0.0006, 0.0004); at (2.894, 0.991, -1.584)
H11: force (-0.0009, 0.0007, -0.0004); at (2.720, 1.294, 1.716)

## C=C[C@@H]([SiH3])O/C=C\C(=C)C

Energy above the relaxed shape: 0.0103 hartree

C1: force (0.0036, -0.0187, 0.0128); at (-4.362, 4.765, -2.896)
C2: force (-0.0009, 0.0170, -0.0166); at (-3.795, 2.450, -1.977)
C3: force (-0.0222, -0.0003, 0.0225); at (-2.477, 1.974, 0.451)
Si4: force (-0.0142, 0.0137, -0.0198); at (-4.786, 0.529, 2.890)
O5: force (-0.0038, 0.0023, 0.0032); at (-0.491, 0.165, 0.270)
C6: force (0.0470, -0.0327, -0.0116); at (1.526, 1.096, -0.968)
C7: force (-0.0617, -0.0089, 0.0370); at (3.795, -0.174, -1.241)
C8: force (-0.0231, 0.0166, -0.0038); at (4.494, -2.639, -0.072)
C9: force (0.0119, -0.0193, 0.0134); at (6.775, -3.533, -0.589)
C10: force (0.0015, 0.0278, 0.0035); at (2.633, -4.087, 1.584)
H11: force (0.0022, 0.0024, -0.0009); at (-3.926, 6.438, -1.813)
H12: force (-0.0020, 0.0001, -0.0016); at (-5.350, 4.991, -4.659)
H13: force (0.0005, -0.0022, 0.0000); at (-4.304, 0.800, -3.074)
H14: force (0.0030, -0.0043, -0.0025); at (-1.810, 3.777, 1.252)
H15: force (0.0032, 0.0039, 0.0034); at (-5.978, -1.750, 1.738)
H16: force (0.0079, -0.0049, 0.0124); at (-3.452, -0.057, 5.174)
H17: force (0.0095, -0.0086, -0.0034); at (-6.826, 2.456, 3.470)
H18: force (0.0002, 0.0126, -0.0052); at (1.204, 2.829, -1.940)
H19: force (0.0250, 0.0141, -0.0182); at (5.122, 0.759, -2.340)
H20: force (0.0077, 0.0021, -0.0068); at (8.072, -2.454, -1.693)
H21: force (-0.0001, 0.0069, -0.0065); at (7.401, -5.308, 0.268)
H22: force (-0.0008, 0.0001, 0.0040); at (0.943, -4.530, 0.496)
H23: force (0.0043, -0.0088, 0.0011); at (3.491, -5.786, 2.284)
H24: force (0.0014, -0.0108, -0.0163); at (2.095, -2.898, 3.254)

## NS(=O)(=O)Cc1ccc(F)cc1

Energy above the relaxed shape: 0.0201 hartree

N1: force (-0.0005, 0.0021, 0.0012); at (-4.216, 1.986, 1.492)
S2: force (0.0164, -0.0856, -0.0408); at (-2.621, 3.816, -0.457)
O3: force (-0.0126, 0.0614, 0.0147); at (-3.094, 6.306, 0.181)
O4: force (0.0027, 0.0151, 0.0247); at (-2.996, 2.829, -2.993)
C5: force (-0.0010, -0.0055, -0.0260); at (0.573, 3.069, 0.384)
C6: force (-0.0091, 0.0088, 0.0147); at (1.215, 0.309, 0.012)
C7: force (0.0150, -0.0713, 0.0572); at (1.655, -0.679, -2.376)
C8: force (-0.0151, 0.0426, 0.0068); at (2.285, -3.330, -2.561)
C9: force (0.0151, -0.0083, -0.0735); at (2.288, -4.777, -0.358)
F10: force (-0.0054, 0.0105, 0.0168); at (2.900, -7.250, -0.725)
C11: force (0.0039, -0.0596, 0.0495); at (1.814, -3.729, 1.903)
C12: force (-0.0043, 0.0457, -0.0076); at (1.257, -1.276, 2.141)
H13: force (-0.0052, 0.0051, 0.0076); at (-5.457, 3.050, 2.442)
H14: force (0.0029, -0.0019, -0.0049); at (-5.117, 0.549, 0.628)
H15: force (0.0008, 0.0028, -0.0058); at (1.684, 4.231, -0.888)
H16: force (0.0000, -0.0002, 0.0206); at (0.917, 3.818, 2.212)
H17: force (-0.0017, 0.0327, -0.0511); at (1.629, 0.469, -3.895)
H18: force (0.0019, -0.0083, -0.0009); at (2.680, -4.070, -4.407)
H19: force (-0.0011, 0.0116, -0.0068); at (1.887, -5.026, 3.535)
H20: force (-0.0024, 0.0022, 0.0038); at (0.922, -0.487, 3.980)

## CS(=O)(=O)[C@@H](N)CC1CCC1

Energy above the relaxed shape: 0.0143 hartree

C1: force (0.0147, 0.0136, 0.0134); at (-1.930, -3.200, 5.136)
S2: force (-0.0050, 0.0342, -0.0078); at (1.182, -3.042, 3.883)
O3: force (-0.0095, -0.0077, -0.0019); at (2.568, -1.043, 5.133)
O4: force (0.0102, -0.0284, 0.0009); at (2.169, -5.532, 3.885)
C5: force (0.0078, 0.0402, 0.0483); at (0.784, -2.125, 0.530)
N6: force (-0.0290, -0.0533, -0.0221); at (-0.191, -4.041, -0.906)
C7: force (0.0121, -0.0381, -0.0536); at (-0.717, 0.410, 0.416)
C8: force (-0.0006, -0.0151, 0.0151); at (-0.332, 1.572, -2.233)
C9: force (-0.0099, 0.0142, 0.0039); at (-1.451, 4.160, -2.730)
C10: force (0.0050, -0.0051, -0.0216); at (0.900, 4.798, -4.298)
C11: force (0.0038, -0.0289, -0.0069); at (2.308, 2.656, -2.907)
H12: force (-0.0066, -0.0101, -0.0086); at (-3.111, -4.459, 4.105)
H13: force (-0.0004, -0.0056, 0.0031); at (-1.655, -3.836, 7.060)
H14: force (-0.0041, 0.0059, -0.0035); at (-2.684, -1.312, 5.242)
H15: force (0.0043, 0.0046, -0.0055); at (2.776, -1.837, 0.124)
H16: force (0.0177, 0.0049, -0.0034); at (-2.095, -4.362, -0.584)
H17: force (-0.0079, 0.0179, -0.0042); at (0.731, -5.741, -0.583)
H18: force (0.0086, 0.0212, 0.0299); at (-0.021, 1.675, 1.745)
H19: force (-0.0082, 0.0032, 0.0059); at (-2.690, -0.053, 0.660)
H20: force (-0.0003, -0.0008, -0.0037); at (-0.927, 0.205, -3.642)
H21: force (0.0046, -0.0001, 0.0044); at (-3.301, 4.299, -3.654)
H22: force (-0.0024, -0.0006, -0.0072); at (-1.454, 5.236, -0.946)
H23: force (0.0035, 0.0066, 0.0191); at (0.604, 4.279, -6.336)
H24: force (-0.0007, 0.0021, -0.0017); at (1.698, 6.680, -4.164)
H25: force (0.0028, 0.0040, -0.0018); at (3.248, 3.255, -1.177)
H26: force (-0.0103, 0.0212, 0.0096); at (3.554, 1.286, -3.972)

## C[Si](C)(C)c1ccc(C#N)cc1

Energy above the relaxed shape: 0.2215 hartree

C1: force (0.0381, 0.1849, 0.0579); at (1.962, -4.995, 0.385)
Si2: force (0.0801, -0.0361, 0.1097); at (-0.995, -2.632, 0.033)
C3: force (-0.0683, -0.1119, -0.0686); at (-2.430, -2.973, -2.743)
C4: force (0.0024, -0.0199, -0.0098); at (-3.011, -3.260, 2.965)
C5: force (-0.0658, 0.0344, 0.0189); at (0.283, 0.518, 0.000)
C6: force (0.0663, -0.0375, -0.0392); at (-1.600, 2.629, -0.132)
C7: force (0.2123, -0.1736, 0.0407); at (-0.686, 4.997, -0.627)
C8: force (-0.1302, 0.0165, -0.0510); at (2.090, 5.653, -0.140)
C9: force (0.0537, 0.0753, 0.0449); at (2.640, 8.289, -0.475)
N10: force (-0.0367, -0.0818, -0.0307); at (3.423, 10.386, 0.025)
C11: force (0.0439, 0.0188, 0.0106); at (3.571, 3.655, -0.064)
C12: force (-0.0112, 0.0885, -0.0192); at (2.685, 1.151, 0.207)
H13: force (-0.0528, -0.1528, 0.0236); at (1.327, -6.622, 0.607)
H14: force (-0.0452, -0.0165, -0.0400); at (3.319, -4.388, 2.220)
H15: force (0.0274, 0.0017, -0.0465); at (3.339, -4.913, -0.970)
H16: force (-0.0433, 0.0385, -0.0053); at (-4.085, -2.050, -3.101)
H17: force (0.0219, 0.0021, -0.0208); at (-1.397, -2.958, -4.431)
H18: force (0.0308, 0.0486, 0.0010); at (-3.420, -5.136, -2.747)
H19: force (-0.0053, -0.0196, -0.0133); at (-2.003, -2.595, 4.704)
H20: force (0.0204, 0.0358, 0.0106); at (-3.754, -5.337, 2.908)
H21: force (-0.0142, 0.0089, -0.0037); at (-4.681, -2.119, 2.937)
H22: force (-0.0153, 0.0049, 0.0082); at (-3.473, 2.089, -0.653)
H23: force (-0.1947, 0.2095, 0.0016); at (-1.889, 6.103, -0.505)
H24: force (0.0077, -0.0280, 0.0053); at (5.509, 4.362, -0.113)
H25: force (0.0781, -0.0905, 0.0150); at (4.213, 0.204, 0.501)

## CC(=O)O/C=C/C=C\C=C/F

Energy above the relaxed shape: 0.0476 hartree

C1: force (0.0151, 0.0187, -0.0384); at (-1.115, -7.961, 2.264)
C2: force (-0.0818, -0.0054, 0.1224); at (0.111, -6.272, 0.084)
O3: force (0.0469, -0.0232, -0.0833); at (0.996, -6.975, -1.755)
O4: force (0.0265, -0.0043, -0.0281); at (-0.329, -3.828, 0.822)
C5: force (-0.0401, -0.0117, 0.0435); at (0.714, -2.086, -0.884)
C6: force (0.0203, 0.0417, -0.0170); at (0.235, 0.282, -0.366)
C7: force (-0.0807, 0.0675, 0.1253); at (1.242, 2.153, -2.202)
C8: force (0.0526, -0.0328, -0.0692); at (0.833, 4.720, -1.763)
C9: force (-0.0162, -0.0054, 0.0199); at (-0.181, 5.994, 0.295)
C10: force (0.0012, 0.0816, -0.0090); at (-0.415, 8.437, 0.574)
F11: force (-0.0143, -0.0298, 0.0243); at (0.539, 10.166, -1.240)
H12: force (0.0091, 0.0118, 0.0277); at (-0.148, -7.467, 3.920)
H13: force (0.0009, 0.0000, -0.0025); at (-3.117, -7.571, 2.473)
H14: force (-0.0033, -0.0133, -0.0099); at (-0.698, -9.911, 1.980)
H15: force (0.0178, -0.0180, -0.0259); at (1.399, -2.717, -2.601)
H16: force (0.0059, -0.0020, -0.0127); at (-0.718, 0.842, 1.393)
H17: force (0.0449, -0.0312, -0.0784); at (2.145, 1.671, -3.738)
H18: force (-0.0115, -0.0067, 0.0149); at (1.699, 5.927, -3.263)
H19: force (-0.0083, -0.0144, 0.0147); at (-0.951, 5.009, 1.848)
H20: force (0.0148, -0.0231, -0.0181); at (-1.364, 9.586, 2.099)